## Reaction enthalpies from bond strengths, computed (isolated molecules, 298.15 K, bond dissociation enthalpies in kcal/mol, ±0.5 kcal/mol)

OC1C=CC=CC=C1 + CCl (chloromethane) → C (methane) + OC1(Cl)C=CC=CC=C1
Broken: H-C in OC1C=CC=CC=C1 68.1, C-Cl in CCl (chloromethane) 83.6
Formed: H-C in C (methane) 104.7, C-Cl in OC1(Cl)C=CC=CC=C1 55.9
ΔH = 151.7 - 160.6 = -8.9 kcal/mol